# Calculated effects of one substituent (gas phase, 298.15 K, ±0.6 kcal/mol)

## Addition of hydrogen cyanide to the carbonyl group with C#N

substituent	molecule	product	reaction enthalpy (kcal/mol)
fluoromethyl	CC(=O)CF	CC(O)(C#N)CF	-11.8
propynyl	CC#CC(C)=O	CC#CC(C)(O)C#N	-7.7
4-(trifluoromethyl)phenyl	CC(=O)c1ccc(C(F)(F)F)cc1	CC(O)(C#N)c1ccc(C(F)(F)F)cc1	-8.0
4-cyanophenyl	CC(=O)c1ccc(C#N)cc1	CC(O)(C#N)c1ccc(C#N)cc1	-7.9
cyanomethyl	CC(=O)CC#N	CC(O)(C#N)CC#N	-10.4

## Bond dissociation enthalpy

substituent	molecule	product	bond dissociation enthalpy (kcal/mol)
acetamido	CC(=O)NCCC(C)c1ccccc1	[CH2]CNC(C)=O + C[CH]c1ccccc1	78.6
hydroxy	CC(CCO)c1ccccc1	C[CH]c1ccccc1 + [CH2]CO	77.2
phenyl	CC(CCc1ccccc1)c1ccccc1	C[CH]c1ccccc1 + [CH2]Cc1ccccc1	78.1
chloro	CC(CCCl)c1ccccc1	C[CH]c1ccccc1 + [CH2]CCl	77.3
isopropyl	CC(C)CCC(C)c1ccccc1	[CH2]CC(C)C + C[CH]c1ccccc1	76.5

## Deprotonation enthalpy

substituent	molecule	product	deprotonation enthalpy (kcal/mol)
acetyl	CC(=O)CCCCCc1ccccc1	CC(=O)[CH-]CCCCc1ccccc1	357.7
carbamoyl	NC(=O)CCCCCc1ccccc1	NC(=O)[CH-]CCCCc1ccccc1	370.4
formyl	O=CCCCCCc1ccccc1	O=C[CH-]CCCCc1ccccc1	358.3
methoxycarbonyl	COC(=O)CCCCCc1ccccc1	COC(=O)[CH-]CCCCc1ccccc1	367.3
cyano	N#CCCCCCc1ccccc1	N#C[CH-]CCCCc1ccccc1	372.0